Bonds broken and formed, calculated (isolated molecules, 298.15 K, bond dissociation enthalpies in kJ/mol, from a machine-learned potential, ±2 kJ/mol):

O=C1CCCCC1Br + N -> NBr + O=C1CCCCC1; broken Br-C in O=C1CCCCC1Br 258.0, N-H in N 448.6; formed Br-N in NBr 217.8, C-H in O=C1CCCCC1 382.6; ΔH 706.6 - 600.4 = 106.2 kJ/mol